Isomers (calculated, gas phase, 298.15 K)

**C9H15NO3S (±1 kJ/mol)**

isomer: enthalpy above the lowest of these (kJ/mol)
CC[C@]1(C(=O)O)CCS[C@@H](C(N)=O)C1: 0
CC[C@]1(C(=O)O)CCS[C@H](C(N)=O)C1: 3

**C8H11ClO2 (±2 kJ/mol)**

CC#C[C@H](Cl)CCCC(=O)O: 0
CC#CC[C@H](C)OC(=O)CCl: 38
C#CCCC[C@H](Cl)C(=O)OC: 64

**C5H5BFN3O6 (±1.1 kJ/mol)**

COB(O/C(=N\O)[N+](=O)[O-])c1conc1F: 0
COB(O/C(=N/O)[N+](=O)[O-])c1conc1F: 11

**C14H21N7O (±1.3 kJ/mol)**

NNc1ncccc1NC[C@H]1CCC[C@H]1OCc1cn[nH]n1: 0
NNc1ncccc1NC[C@H]1CCC[C@@H]1OCc1cn[nH]n1: 11

**C8H11NS (±1.9 kJ/mol)**

C/C(=C\c1cccs1)CN: 0
N#CCCC(=S)C1CCC1: 72
N#CCC(=S)CC1CCC1: 85
C#C/C=C\S[C@H](C=C)CN: 225

**C14H23N5O3S (±1.4 kJ/mol)**

CS(=O)(=O)[C@]1(CCn2cnnc2)CCC[C@]2(/C=N/O)CCN[C@@H]21: 0
CS(=O)(=O)[C@]1(CCn2cnnc2)CCC[C@@]2(/C=N/O)CCN[C@H]21: 7
CS(=O)(=O)[C@]1(CCn2cnnc2)CCC[C@]2(/C=N/O)CCN[C@H]21: 13
CS(=O)(=O)[C@]1(CCn2cnnc2)CCC[C@]2(/C=N\O)CCN[C@H]21: 28

**C11H23N3O2Si (±1.1 kJ/mol)**

CC(C)(CCN)[C@H]1O[C@]1(OC#N)[Si](C)(C)CN: 0
CC(C)(CCN)[C@H]1O[C@@]1(OC#N)[Si](C)(C)CN: 4

**C11H15N (±0.9 kJ/mol)**

CN(C)/C=C/Cc1ccccc1: 0
CN(C)/C=C\Cc1ccccc1: 17